**Tautomeric equilibria, computed (isolated molecules, 298.15 K, ±3 kJ/mol)**

tautomer A,tautomer B,ΔH (A to B) (kJ/mol),ΔG (A to B) (kJ/mol),B at equilibrium (%)
CN(Cc1cccs1)C(=O)CC1CC1,CN(Cc1cccs1)C(O)=CC1CC1,87.7,90.2,<1
CN(Cc1cccs1)C(=O)CC1CO1,CN(Cc1cccs1)C(O)=CC1CO1,73.9,79.4,<1
CN(Cc1cccs1)C(=O)COC(F)(F)F,CN(Cc1cccs1)C(O)=COC(F)(F)F,84.2,86.5,<1